Calculated electron affinities of radicals (isolated molecules, 298.15 K, ±3 kJ/mol):

radical: anion, electron affinity (kJ/mol)
CS(=O)(=O)[C]1CCN(Cc2ccccc2)C1: CS(=O)(=O)[C-]1CCN(Cc2ccccc2)C1, 187
[CH2]S(=O)(=O)C1CCN(Cc2ccccc2)C1: [CH2-]S(=O)(=O)C1CCN(Cc2ccccc2)C1, 226